**Conformers of C=CC[C@H](F)C(N)=O, calculated (gas phase, atoms numbered as in the SMILES, hydrogens last, from a machine-learned potential, ±0.4 kJ/mol)**

conformer: shape | relative energy (kJ/mol)
1: C1-C2-C3-C4 110°; C2-C3-C4-F5 60°; C3-C4-C6-N7 121°; C4-C6-N7-H15 -3° | 0.00
2: C1-C2-C3-C4 -116°; C2-C3-C4-F5 65°; C3-C4-C6-N7 121°; C4-C6-N7-H15 -1° | 0.64
3: C1-C2-C3-C4 -119°; C2-C3-C4-F5 -63°; C3-C4-C6-N7 119°; C4-C6-N7-H15 2° | 1.08
4: C1-C2-C3-C4 5°; C2-C3-C4-F5 -68°; C3-C4-C6-N7 119°; C4-C6-N7-H15 178° | 3.97
5: C1-C2-C3-C4 121°; C2-C3-C4-F5 -168°; C3-C4-C6-N7 110°; C4-C6-N7-H15 7° | 4.40

16
C=CC[C@H](F)C(N)=O conformer 1, 0.00 kJ/mol
C 0.0712 1.2555 -1.8936
C -0.8230 0.7370 -1.0536
C -0.8790 -0.7185 -0.7038
C -0.4469 -0.9875 0.7270
F -1.2871 -0.3006 1.6053
C 1.0003 -0.5762 0.9489
N 1.2030 0.3506 1.9054
O 1.8794 -1.0878 0.2829
H 0.8096 0.6305 -2.3782
H 0.0895 2.3132 -2.1121
H -1.5446 1.3845 -0.5700
H -0.2140 -1.2893 -1.3507
H -1.8916 -1.1057 -0.8234
H -0.5317 -2.0473 0.9644
H 0.4280 0.7610 2.3893
H 2.1367 0.6807 2.0621

16
C=CC[C@H](F)C(N)=O conformer 2, 0.64 kJ/mol
C 0.5129 -1.2258 2.1586
C 0.1503 -1.1007 0.8841
C 1.0555 -0.5994 -0.1972
C 0.5779 0.7060 -0.8078
F 0.6236 1.7150 0.1524
C -0.8301 0.5808 -1.3687
N -1.7416 1.4183 -0.8362
O -1.0660 -0.2402 -2.2344
H 1.5108 -0.9645 2.4852
H -0.1750 -1.5950 2.9049
H -0.8558 -1.3720 0.5837
H 1.1091 -1.3227 -1.0124
H 2.0624 -0.4424 0.1892
H 1.2341 1.0095 -1.6228
H -1.4811 2.0589 -0.1114
H -2.6872 1.3743 -1.1672

16
C=CC[C@H](F)C(N)=O conformer 3, 1.08 kJ/mol
C -1.8712 -1.2992 1.8904
C -0.9498 -0.3800 1.6089
C -0.7045 0.1539 0.2326
C 0.7103 -0.1163 -0.2423
F 1.6115 0.5482 0.5924
C 0.9019 0.3321 -1.6819
N 1.8360 1.2859 -1.8732
O 0.2273 -0.1603 -2.5650
H -2.0139 -1.6618 2.8978
H -2.5078 -1.7097 1.1177
H -0.3255 0.0142 2.4019
H -1.3836 -0.3015 -0.4870
H -0.8619 1.2352 0.2058
H 0.9447 -1.1789 -0.1851
H 2.3778 1.6319 -1.1052
H 2.0086 1.6063 -2.8076

16
C=CC[C@H](F)C(N)=O conformer 4, 3.97 kJ/mol
C -2.0741 -1.5794 0.1192
C -1.0359 -1.4921 0.9484
C 0.1141 -0.5371 0.8364
C 0.0013 0.4774 -0.2769
F 0.0998 -0.1562 -1.5172
C 1.0814 1.5412 -0.1512
N 1.9322 1.6293 -1.1936
O 1.1360 2.2360 0.8445
H -2.8613 -2.2962 0.2989
H -2.1650 -0.9582 -0.7605
H -0.9914 -2.1614 1.7998
H 0.2189 0.0269 1.7650
H 1.0476 -1.0917 0.7056
H -0.9644 0.9831 -0.2493
H 2.6463 2.3330 -1.1703
H 1.8147 1.0454 -1.9989